Calculated deprotonation enthalpies (isolated molecules, 298.15 K, from a machine-learned potential, ±0.02 eV):

**C#CC1CN(S)CCO1**

ion formed,atom,deprotonation enthalpy (eV)
C#CC1CN([S-])CCO1,S,15.050
[C-]#CC1CN(S)CCO1,C,16.097

**CS(=O)(=O)c1nnoc1C=O**

ion formed,atom,deprotonation enthalpy (eV)
[CH2-]S(=O)(=O)c1nnoc1C=O,C,14.896

**COC(=O)c1cnc(S(C)(=O)=O)nc1**

ion formed,atom,deprotonation enthalpy (eV)
[CH2-]S(=O)(=O)c1ncc(C(=O)OC)cn1,C,15.501

**O=[N+]([O-])COCO**

ion formed,atom,deprotonation enthalpy (eV)
O=[N+]([O-])[CH-]OCO,C,15.011

**NC(=O)CN(C=O)CCC(=O)O**

ion formed,atom,deprotonation enthalpy (eV)
NC(=O)CN(C=O)CCC(=O)[O-],O,14.194
[NH-]C(=O)CN(C=O)CCC(=O)O,N,15.059
NC(=O)CN(C=O)C[CH-]C(=O)O,C,15.107
NC(=O)[CH-]N(C=O)CCC(=O)O,C,15.189

**CC(=O)C(=O)CN(C)C**

ion formed,atom,deprotonation enthalpy (eV)
CC(=O)C(=O)[CH-]N(C)C,C,15.177
[CH2-]C(=O)C(=O)CN(C)C,C,15.346

**CC(C)(C)C1CCN(Br)C(=O)C1**

ion formed,atom,deprotonation enthalpy (eV)
CC(C)(C)C1[CH-]C(=O)N(Br)CC1,C,15.749

**CS(=O)(=O)CC(=O)OCCl**

ion formed,atom,deprotonation enthalpy (eV)
CS(=O)(=O)[CH-]C(=O)OCCl,C,14.444
[CH2-]S(=O)(=O)CC(=O)OCCl,C,15.481

**C#CCC=C=COc1ccccc1**

ion formed,atom,deprotonation enthalpy (eV)
[C-]#CCC=C=COc1ccccc1,C,16.103

**CN(C)c1cccc(OCS(C)(=O)=O)c1**

ion formed,atom,deprotonation enthalpy (eV)
[CH2-]S(=O)(=O)COc1cccc(N(C)C)c1,C,15.620
CN(C)c1cccc(O[CH-]S(C)(=O)=O)c1,C,15.638

**CC(=O)C1=CCCC1C(N)=O**

ion formed,atom,deprotonation enthalpy (eV)
[CH2-]C(=O)C1=CCCC1C(N)=O,C,15.281
CC(=O)C1=CCCC1C([NH-])=O,N,15.460
CC(=O)C1=CCC[C-]1C(N)=O,C,15.782